**Reaction thermochemistry (calculated, gas phase, 298.15 K, machine-learned potential, ±0.03 eV)**

reaction: ΔH (eV)
CCC1CC(NC(C)=O)C(=O)O1 + C -> CC + CC(=O)NC1CC(C)OC1=O: 0.123
CCC1CC(NC(C)=O)C(=O)O1 + ClCl -> CC(=O)NC1CC(C(C)Cl)OC1=O + Cl: -1.294
CCC1CC(NC(C)=O)C(=O)O1 + O -> CC(=O)O + CCC1CC(N)C(=O)O1: 0.257
CCC1CC(NC(C)=O)C(=O)O1 + ClCl -> CCC1OC(=O)C(NC(C)=O)C1Cl + Cl: -1.219
CCC1CC(NC(C)=O)OC1=O + ClCl -> CCC1C(=O)OC(NC(C)=O)C1Cl + Cl: -1.235
CCC1CC(NC(C)=O)OC1=O + ClCl -> CCC1CC(NC(=O)CCl)OC1=O + Cl: -1.148
CCC1CC(NC(C)=O)OC1=O + O -> CC(=O)O + CCC1CC(N)OC1=O: 0.016
CCC1CC(NC(C)=O)OC1=O + C -> CC + CC(=O)NC1CC(C)C(=O)O1: 0.106
CCC1CC(O)OC1=O + C -> CC + CC1CC(O)OC1=O: 0.121
CCC1CC(O)OC1=O + ClCl -> CCC1(Cl)CC(O)OC1=O + Cl: -1.199
CCC1CC(O)OC1=O -> CCC1CC(=O)OC1=O + [H][H]: 0.415
CCC1CC(O)OC1=O + ClCl -> CCC1C(=O)OC(O)C1Cl + Cl: -1.177
CCC1CC(OC(C)=O)C(=O)O1 + ClCl -> CC(=O)OC1CC(CCCl)OC1=O + Cl: -1.232
CCC1CC(OC(C)=O)C(=O)O1 + O -> CC(=O)O + CCC1CC(O)C(=O)O1: 0.023
CCC1CC(OC(C)=O)C(=O)O1 + ClCl -> CCC1CC(Cl)(OC(C)=O)C(=O)O1 + Cl: -1.175
CCC1CC(OC(C)=O)C(=O)O1 + C -> CC + CCC1CC(OC=O)C(=O)O1: 0.457